# Isomers of C11H13N5O6S2, calculated (isolated molecules, 298.15 K, ±4 kJ/mol)

{"isomer": "NCOC(=O)c1nc(O[C@@H]2CC[C@H](S(N)(=O)=O)S2)nc2ncoc12", "delta_h_relative_to_the_lowest_isomer_listed_kj_per_mol": 0.0}
{"isomer": "O=S(=O)(c1conn1)[C@@H]1C[C@@H]2NCC[C@@]21S(=O)(=O)Cc1cnno1", "delta_h_relative_to_the_lowest_isomer_listed_kj_per_mol": 522.6}